Computed reaction enthalpies from bond strengths (gas phase, 298.15 K, bond dissociation enthalpies in kJ/mol, ±2 kJ/mol):

Nc1nc(C(F)(F)F)cs1 + methane (C) -> Cc1nc(C(F)(F)F)cs1 + ammonia (N); broken C-N in Nc1nc(C(F)(F)F)cs1 449.8, C-H in methane (C) 438.0; formed C-C in Cc1nc(C(F)(F)F)cs1 443.6, N-H in ammonia (N) 448.6; ΔH 887.8 - 892.2 = -4.4 kJ/mol

FC(F)(F)CCCCc1ccccc1 + bromine (BrBr) -> hydrogen bromide (Br) + FC(F)(F)CCC(Br)Cc1ccccc1; broken H-C in FC(F)(F)CCCCc1ccccc1 416.7, Br-Br in bromine (BrBr) 192.5; formed H-Br in hydrogen bromide (Br) 364.7, C-Br in FC(F)(F)CCC(Br)Cc1ccccc1 301.1; ΔH 609.2 - 665.8 = -56.6 kJ/mol